Loss of hydrogen chloride by substituent (calculated, isolated molecules, 298.15 K, from a machine-learned potential, ±0.7 kcal/mol)

substituent: molecule, product, reaction enthalpy (kcal/mol)
- propynyl: CC#CC(Cl)CCO, CC#CC=CCO + Cl, 11.2
- isopropenyl: C=C(C)C(Cl)CCO, C=C(C)C=CCO + Cl, 12.0
- 4-methylphenyl: Cc1ccc(C(Cl)CCO)cc1, Cc1ccc(C=CCO)cc1 + Cl, 13.1
- 4-(trifluoromethyl)phenyl: OCCC(Cl)c1ccc(C(F)(F)F)cc1, OCC=Cc1ccc(C(F)(F)F)cc1 + Cl, 13.1
- H: OCCCCl, C=CCO + Cl, 16.0